**Conformers of C=CCC(=C=O)c1ccc(C)cc1 (computed, gas phase, atoms numbered as in the SMILES, hydrogens last, from a machine-learned potential, ±0.1 kcal/mol)**

conformer: shape | ΔE (kcal/mol)
- 1: C1-C2-C3-C4 -6°; C2-C3-C4-C5 105°; C3-C4-C7-C8 -176° | 0.00
- 2: C1-C2-C3-C4 6°; C2-C3-C4-C5 -105°; C3-C4-C7-C8 -3° | 0.01
- 3: C1-C2-C3-C4 6°; C2-C3-C4-C5 -105°; C3-C4-C7-C8 178° | 0.06
- 4: C1-C2-C3-C4 -125°; C2-C3-C4-C5 105°; C3-C4-C7-C8 -6° | 0.81